## Calculated enthalpies of isomers (isolated molecules, 298.15 K)

### C13H24ClN4O2PS3 (±0.015 eV)

isomer	relative enthalpy (eV)
CS[C@@H]1CS[C@H]2[C@@H]([C@@](S)(CNC(N)=O)CN2C(N)=O)[C@@]1(Cl)P(C)C	0.000
CS[C@@H]1CS[C@@H]2[C@H]([C@@](S)(CNC(N)=O)CN2C(N)=O)[C@@]1(Cl)P(C)C	0.053
CS[C@@H]1CS[C@H]2[C@@H]([C@@](S)(CNC(N)=O)CN2C(N)=O)[C@]1(Cl)P(C)C	0.150
CS[C@@H]1CS[C@@H]2[C@H]([C@](S)(CNC(N)=O)CN2C(N)=O)[C@]1(Cl)P(C)C	0.320

### C9H13BrO2S (±0.01 eV)

isomer	relative enthalpy (eV)
O=C[C@@H]1C[C@@H]2CS[C@@H](Br)[C@H]2C[C@@H]1O	0.000
O=C[C@@H]1C[C@@H]2CS[C@H](Br)[C@H]2C[C@@H]1O	0.058
O=C[C@@H]1C[C@@H]2CS[C@@H](Br)[C@@H]2C[C@@H]1O	0.079
O=C[C@@H]1C[C@@H]2CS[C@@H](Br)[C@@H]2C[C@H]1O	0.097

### C9H12O3S (±0.02 eV)

isomer	relative enthalpy (eV)
CS(=O)(=O)CCc1cccc(O)c1	0.000
CS(=O)(=O)[C@@H](CO)c1ccccc1	0.188
CS(=O)(=O)c1cccc(CCO)c1	0.301
CO[C@@H](c1ccccc1)S(C)(=O)=O	0.703
C=C/C=C(\C(=O)CC=C)S(C)(=O)=O	2.063

### C11H12O (±0.02 eV)

isomer	relative enthalpy (eV)
CC(=O)/C(C)=C/c1ccccc1	0.000
C=C(C)C(=O)Cc1ccccc1	0.095
C=C(C)CC(=O)c1ccccc1	0.095
C=CCC(=O)c1ccc(C)cc1	0.125
C=CC(=O)Cc1ccc(C)cc1	0.156
C=CCC(=O)Cc1ccccc1	0.278
CCCC(=C=O)c1ccccc1	0.355
C/C(=C\c1ccccc1)[C@@H]1CO1	1.264
C#CC[C@@H](O)c1ccc(C)cc1	1.282
C#CCC[C@@H](O)c1ccccc1	1.367
C#C[C@@H](O)Cc1ccc(C)cc1	1.378
C#C[C@@H](O)CCc1ccccc1	1.472